Geometry (computed, gas phase, Å, at the energy minimum):

28
C10H15N3
H 0.6081 0.4692 -1.3694
C -0.1463 1.6944 1.0458
H -1.1603 1.9812 0.7970
H -1.7716 -3.1446 -3.2276
H -2.0102 -1.3998 -3.4815
H 1.8822 -0.9972 1.1456
H -0.5427 -1.6272 0.9313
H -1.7414 -0.3786 0.6670
H -3.3983 -1.6900 -1.0724
H -2.8749 -3.3666 -1.2754
C 2.4540 0.9918 1.6756
C -1.3809 -2.1549 -2.9991
H 3.9166 3.0696 2.1389
H 0.4212 3.6946 1.5740
N -1.3514 -1.9945 -1.5577
C 1.5537 0.0300 1.2417
C -0.7207 -0.6787 0.4207
N 2.9461 3.2860 2.2934
H 2.7338 4.2278 2.0095
C -0.6301 -0.9164 -1.0813
H -2.4292 -2.4890 0.1782
N 0.0820 -0.2258 -1.8907
H 3.4684 0.7096 1.9265
C 2.0606 2.3261 1.7975
C 0.2377 0.3613 0.9210
H -0.3765 -2.0518 -3.3939
C 0.7458 2.6665 1.4784
C -2.5758 -2.3932 -0.8929

Structure: CN(C)C(=N)Cc1ccc(N)cc1

26
C8H16N2
H -3.2870 -1.5419 -0.3539
H -1.8278 1.1365 0.8252
H 0.1538 -0.9086 1.8606
C -0.0592 0.6685 0.4645
H 0.8295 0.5758 -2.0873
C 2.5231 1.8569 -1.5540
C 1.6938 2.4257 -0.3819
H 0.8041 2.9485 -0.7258
H 2.2025 3.0318 0.3634
C 1.7074 0.5505 -1.4417
H 2.0518 0.5647 0.7071
H -1.7287 -2.1693 -0.9312
N -1.6868 -1.1362 0.9253
C -2.2206 -1.3316 -0.4135
H 3.5608 1.6935 -1.2667
H 0.2814 -1.4322 0.1861
H -2.0797 -0.4297 -1.0055
H -2.9494 -2.5606 1.7751
H -1.3672 -3.2079 1.3028
C -1.8859 -2.3329 1.7231
H -1.5195 -2.1658 2.7342
C -0.2855 -0.7759 0.8683
N -0.9599 1.5657 0.4962
H 2.4952 2.3880 -2.5020
C 1.3266 0.9824 0.0037
H 2.2272 -0.3960 -1.5723

Structure: CN(C)CC(=N)C1CCC1

20
C5H12N2O
C -0.2458 0.2179 0.5745
H -1.5035 2.5261 -0.0453
C 0.4655 -1.1117 0.4886
H 0.4501 0.9792 0.9646
H -1.0400 0.1148 1.3179
H 2.2547 -0.7014 1.5488
C -1.8813 1.5972 -0.4975
H 0.9679 0.3830 -1.7340
N 0.2840 -1.9763 -0.4224
H 0.6437 2.0468 -1.2042
H 0.9439 -1.3081 2.5534
H 1.5660 -3.0820 0.6506
C 1.4412 -1.4355 1.5856
O 1.9477 -2.7343 1.4704
H -0.2629 1.3431 -2.5593
H -2.3240 1.8441 -1.4608
H -0.3990 -1.6265 -1.0949
C 0.1846 1.1250 -1.5917
H -2.6588 1.1895 0.1453
N -0.8340 0.6092 -0.6895

Structure: CN(C)CC(=N)CO

19
C4H12N2Si
H -0.0304 2.4038 -0.4260
H 1.0696 1.1574 -1.0401
H 0.8648 -2.5003 0.8854
C 0.6530 1.5936 -0.1333
C -1.0520 -0.0803 -0.1495
H -1.7029 0.6255 -0.6842
H 1.3818 -3.0396 -1.4091
N -0.9008 -1.1761 -2.2861
H -1.0385 0.3613 2.4598
H -0.3828 -1.8772 -2.8162
H 2.3132 -1.0670 -0.4184
C -0.4003 -1.0324 -1.1177
H -1.3245 1.9194 1.6557
Si 1.1260 -1.9392 -0.4524
N -0.0234 0.5705 0.6478
C -0.5732 1.1437 1.8633
H 1.4687 2.0176 0.4498
H -1.6768 -0.6733 0.5238
H 0.2283 1.5926 2.4474

Structure: CN(C)CC(=N)[SiH3]

15
C4H6F3NO
H -1.2842 2.2970 1.3798
C 0.8800 -1.6843 -0.9025
O -1.1991 0.6614 0.1065
H -2.7819 1.3491 1.1374
H 1.4359 0.2252 -1.5938
H 1.8416 0.6627 0.8494
C -1.7085 1.3012 1.2788
F 1.1685 -2.3162 -2.0454
N 0.8712 0.8924 1.0317
F 1.9438 -1.8125 -0.1001
F -0.1331 -2.3344 -0.3279
H -1.4577 0.7198 2.1623
C 0.5490 -0.2373 -1.1673
C 0.1300 0.4871 0.0880
H -0.2556 -0.2112 -1.8968

Structure: COC(=N)CC(F)(F)F

19
C6H11NO
H -3.9526 0.6212 1.3464
H -0.1107 -1.5052 0.3337
H 2.4086 0.1444 -1.9594
C 1.8195 -0.5327 -1.3603
H 1.9473 0.7818 0.4071
H 3.5514 -1.0518 -0.0666
H 0.0124 1.4201 -1.0086
C 0.1895 -0.5054 0.6581
H 0.2427 -0.5445 1.7473
O -2.0250 0.1709 0.9992
C 1.5231 -0.1531 0.0654
H -2.9410 2.0301 0.9114
N -0.9021 1.3820 -0.5710
C -0.9181 0.4453 0.2840
C 2.5038 -1.2500 -0.2300
H 1.0486 -1.0647 -1.8986
H -3.4329 0.8889 -0.3442
H 2.1937 -2.2624 -0.0177
C -3.1583 0.9850 0.7038

Structure: COC(=N)CC1CC1